Calculated vibrations (gas phase, harmonic)

CO[C@H]1NCO[C@H](C)[C@H]1CO, C7H15NO3

Frequencies (harmonic, cm-1): 74, 96, 106, 152, 187, 215, 229, 234, 280, 308, 336, 414, 423, 460, 468, 530, 571, 630, 656, 764, 844, 882, 914, 951, 987, 1038, 1069, 1098, 1106, 1120, 1126, 1154, 1169, 1184, 1193, 1200, 1213, 1231, 1286, 1313, 1337, 1363, 1392, 1393, 1402, 1410, 1421, 1428, 1450, 1478, 1490, 1495, 1503, 1506, 1512, 1522, 1527, 2950, 2981, 2993, 3028, 3037, 3047, 3055, 3065, 3112, 3121, 3128, 3135, 3136, 3574, 3823
Zero-point energy: 6.263 eV
Entropy at 298.15 K (vibrations below 60 cm^-1 counted as 60): 435.5 J/(mol K)
Rotational constants (GHz): 1.306, 1.106, 0.687

CO[C@H]1NCO[C@@H](C)[C@H]1CO, C7H15NO3

Frequencies (harmonic, cm-1): 88, 113, 126, 175, 181, 204, 237, 253, 309, 329, 354, 382, 421, 461, 514, 534, 614, 653, 780, 830, 847, 878, 954, 972, 1001, 1018, 1025, 1054, 1075, 1112, 1147, 1157, 1177, 1181, 1192, 1229, 1247, 1249, 1297, 1312, 1323, 1371, 1387, 1396, 1405, 1407, 1417, 1427, 1462, 1478, 1494, 1496, 1505, 1507, 1518, 1523, 1530, 2946, 2968, 3014, 3016, 3018, 3037, 3049, 3098, 3117, 3128, 3137, 3142, 3152, 3495, 3759
Zero-point energy: 6.286 eV
Entropy at 298.15 K (vibrations below 60 cm^-1 counted as 60): 426.7 J/(mol K)
Rotational constants (GHz): 1.700, 0.870, 0.769